Electron affinities of radicals (computed, gas phase, 298.15 K, machine-learned potential, ±2 kJ/mol)

radical: anion; electron affinity (kJ/mol)
[CH2]C(=O)c1cccc(NCF)c1: [CH2-]C(=O)c1cccc(NCF)c1; 206
CC(=O)c1cccc([N]CF)c1: CC(=O)c1cccc([N-]CF)c1; 232